Reaction energies, computed (gas phase, 298.15 K, ±3 kJ/mol)

reaction: type; heat of reaction (kJ/mol)
CCCC(C=O)CCCO + OO = CCCC(CCCO)C(=O)O + O: oxidation of the C(=O)-H group with hydrogen peroxide; -372.3
CCCC(C=O)CCCO + ClCl = O=CC(CCCO)CCCCl + Cl: chlorination of a saturated carbon; -120.7